## Isomers (calculated, gas phase, 298.15 K, machine-learned potential, ±0.8 kcal/mol)

### C11H13N9O2S

isomer: ΔH relative to the lowest isomer listed (kcal/mol)
N#C[C@@H]1CSCC[C@H](Oc2ncn(C(=O)Nc3nn[nH]n3)n2)C1: 0.0
O=S(=O)(Cc1ccn(CNc2ccccn2)n1)Nc1nnn[nH]1: 0.1

### C6H6N2O4S

CS(=O)(=O)c1cc([N+](=O)[O-])ccn1: 0.0
CS(=O)(=O)c1ccnc([N+](=O)[O-])c1: 0.4